Bond dissociation enthalpies of C#CC1CCC(=O)C(Cl)C1 (computed, isolated molecules, 298.15 K, machine-learned potential, ±2 kJ/mol)

{"bond": "C-Cl", "radicals_formed": "C#CC1C[CH]C(=O)CC1 + [Cl]", "bond_dissociation_enthalpy_kj_per_mol": 313.3}
{"bond": "C-H", "radicals_formed": "C#C[C]1CCC(=O)C(Cl)C1 + [H]", "bond_dissociation_enthalpy_kj_per_mol": 368.1}
{"bond": "C-H", "radicals_formed": "C#CC1CCC(=O)[C](Cl)C1 + [H]", "bond_dissociation_enthalpy_kj_per_mol": 369.0}
{"bond": "C-H", "radicals_formed": "C#CC1C[CH]C(=O)C(Cl)C1 + [H]", "bond_dissociation_enthalpy_kj_per_mol": 391.4}
{"bond": "C-H", "radicals_formed": "C#CC1[CH]C(Cl)C(=O)CC1 + [H]", "bond_dissociation_enthalpy_kj_per_mol": 413.3}
{"bond": "C-H", "radicals_formed": "C#CC1[CH]CC(=O)C(Cl)C1 + [H]", "bond_dissociation_enthalpy_kj_per_mol": 417.6}
{"bond": "C-C", "radicals_formed": "[C]#C + O=C1CC[CH]CC1Cl", "bond_dissociation_enthalpy_kj_per_mol": 520.0}
{"bond": "C-H", "radicals_formed": "[C]#CC1CCC(=O)C(Cl)C1 + [H]", "bond_dissociation_enthalpy_kj_per_mol": 558.4}